Relaxed molecules, calculated positions (Å). Atoms in the order of the SMILES, hydrogens last

C(=C/c1ccco1)/C=N/c1ccco1:

atom  x (Å)   y (Å)   z (Å)
C1    -0.444  -1.880  0.443
C2    0.732   -2.215  1.018
C3    1.914   -1.425  1.232
C4    3.103   -1.769  1.813
C5    3.933   -0.610  1.767
C6    3.193   0.353   1.165
O7    1.963   -0.120  0.832
C8    -0.805  -0.599  -0.115
N9    -1.980  -0.464  -0.635
C10   -2.338  0.741   -1.173
C11   -3.508  1.099   -1.776
C12   -3.362  2.465   -2.162
C13   -2.120  2.837   -1.766
O14   -1.474  1.805   -1.161
H15   -1.215  -2.637  0.380
H16   0.837   -3.229  1.385
H17   3.344   -2.735  2.218
H18   4.939   -0.506  2.130
H19   3.383   1.379   0.909
H20   -0.090  0.217   -0.091
H21   -4.353  0.451   -1.914
H22   -4.082  3.089   -2.662
H23   -1.570  3.757   -1.836

Bonds of each atom but hydrogen, with their lengths:
C1: C2 1.351, C8 1.443, H15 1.082
C2: C1 1.351, C3 1.438, H16 1.083
C3: C2 1.438, C4 1.367, O7 1.366
C4: C3 1.367, C5 1.426, H17 1.075
C5: C4 1.426, C6 1.355, H18 1.075
C6: C5 1.355, O7 1.359, H19 1.074
O7: C3 1.366, C6 1.359
C8: C1 1.443, N9 1.292, H20 1.085
N9: C8 1.292, C10 1.367
C10: N9 1.367, C11 1.364, O14 1.371
C11: C10 1.364, C12 1.427, H21 1.074
C12: C11 1.427, C13 1.356, H22 1.076
C13: C12 1.356, O14 1.360, H23 1.074
O14: C10 1.371, C13 1.360

Double bonds: C1=C2, C8=N9
Aromatic bonds: C3:C4, C3:O7, C4:C5, C5:C6, C6:O7, C10:C11, C10:O14, C11:C12, C12:C13, C13:O14

C/C(O)=C/c1ccc(C(F)(F)F)cc1:

atom  x (Å)   y (Å)   z (Å)
C1    -1.502  0.922   -3.772
C2    -0.732  0.732   -2.512
O3    0.427   1.443   -2.535
C4    -1.148  -0.017  -1.477
C5    -0.428  -0.201  -0.211
C6    -1.140  -0.200  0.995
C7    -0.495  -0.359  2.210
C8    0.889   -0.523  2.242
C9    1.573   -0.728  3.559
F10   1.465   -1.996  3.982
F11   1.046   0.042   4.518
F12   2.879   -0.449  3.497
C13   1.613   -0.549  1.060
C14   0.957   -0.398  -0.157
H15   -1.741  1.977   -3.902
H16   -2.420  0.343   -3.756
H17   -0.899  0.614   -4.626
H18   0.844   1.396   -1.668
H19   -2.127  -0.467  -1.561
H20   -2.213  -0.061  0.972
H21   -1.057  -0.347  3.132
H22   2.682   -0.697  1.084
H23   1.525   -0.478  -1.075

Bonds of each atom but hydrogen, with their lengths:
C1: C2 1.489, H15 1.090, H16 1.085, H17 1.090
C2: C1 1.489, O3 1.360, C4 1.344
O3: C2 1.360, H18 0.963
C4: C2 1.344, C5 1.468, H19 1.081
C5: C4 1.468, C6 1.400, C14 1.400
C6: C5 1.400, C7 1.385, H20 1.082
C7: C6 1.385, C8 1.394, H21 1.080
C8: C7 1.394, C9 1.498, C13 1.386
C9: C8 1.498, F10 1.341, F11 1.338, F12 1.337
F10: C9 1.341
F11: C9 1.338
F12: C9 1.337
C13: C8 1.386, C14 1.391, H22 1.079
C14: C5 1.400, C13 1.391, H23 1.082

Double bond: C2=C4
Aromatic bonds: C5:C6, C5:C14, C6:C7, C7:C8, C8:C13, C13:C14